Calculated interaction energies (isolated molecules, molecules kept rigid in the shapes that they have in contact, zero with the same shapes far apart, from a machine-learned potential, ±0.1 kcal/mol)

NC/C=C/P and CC, C···C

distance (Å),interaction energy (kcal/mol)
3.16,-1.4
3.36,-2.3
3.56,-2.5
3.76,-2.4
3.96,-2.1
4.26,-1.7
4.56,-1.2
5.06,-0.7
5.56,-0.4
6.56,-0.2
7.56,-0.1
9.56,0.0

O and O=c1cc[nH]c(=O)[nH]1, H···O

distance (Å),interaction energy (kcal/mol)
1.52,-4.7
1.72,-10.1
1.92,-11.4
2.12,-10.7
2.32,-9.3
2.62,-7.1
2.92,-5.2
3.42,-3.0
3.92,-1.8
4.92,-0.8
5.92,-0.4
7.92,-0.2

N[C@@H](O)CCF and OC=O, N···H

distance (Å),interaction energy (kcal/mol)
1.35,-4.9
1.55,-13.0
1.75,-14.8
1.95,-13.9
2.15,-12.0
2.45,-9.0
2.75,-6.6
3.25,-3.9
3.75,-2.3
4.75,-1.0
5.75,-0.4
7.75,-0.1

CO/C=C/CO and C#N, O···H

distance (Å),interaction energy (kcal/mol)
1.64,-1.2
1.84,-3.8
2.04,-4.3
2.24,-4.1
2.44,-3.5
2.74,-2.6
3.04,-1.9
3.54,-1.2
4.04,-0.7
5.04,-0.3
6.04,-0.2
8.04,0.0